Relaxed molecules, computed positions (Å). Atoms in the order of the SMILES, hydrogens last

C[S@](=O)c1ccc(CF)cc1:

atom,x (Å),y (Å),z (Å)
C1,-0.333,-3.302,0.055
S2,1.219,-2.507,-0.391
O3,2.143,-2.734,0.744
C4,0.618,-0.826,-0.247
C5,-0.183,-0.271,-1.236
C6,-0.617,1.044,-1.109
C7,-0.234,1.800,-0.004
C8,-0.667,3.230,0.150
F9,-1.553,3.593,-0.847
C10,0.583,1.233,0.972
C11,1.018,-0.081,0.854
H12,-0.146,-4.373,0.057
H13,-1.093,-3.050,-0.683
H14,-0.620,-2.958,1.046
H15,-0.465,-0.852,-2.105
H16,-1.245,1.488,-1.867
H17,-1.164,3.382,1.107
H18,0.190,3.901,0.086
H19,0.888,1.822,1.828
H20,1.662,-0.540,1.591

O=C(/C=C/[C@H](O)F)c1ccc(C(F)(F)F)cc1:

C5 [C@H]: H20, O6, F7 anticlockwise seen from C4
C3=C4 E: C2 and C5 on opposite sides

atom,x (Å),y (Å),z (Å)
O1,1.142,2.223,0.670
C2,0.500,1.190,0.690
C3,0.002,0.616,1.969
C4,0.500,1.044,3.129
C5,0.035,0.550,4.457
O6,1.130,0.089,5.160
F7,-0.884,-0.472,4.297
C8,0.183,0.473,-0.583
C9,-0.210,-0.864,-0.607
C10,-0.465,-1.497,-1.818
C11,-0.340,-0.784,-3.003
C12,-0.582,-1.472,-4.316
F13,0.552,-1.974,-4.821
F14,-1.441,-2.488,-4.197
F15,-1.078,-0.632,-5.231
C16,0.052,0.552,-2.990
C17,0.319,1.174,-1.782
H18,-0.769,-0.140,1.953
H19,1.274,1.800,3.142
H20,-0.494,1.335,5.004
H21,0.867,-0.068,6.069
H22,-0.304,-1.426,0.311
H23,-0.765,-2.533,-1.838
H24,0.142,1.096,-3.919
H25,0.634,2.207,-1.745